# Calculated conformers (gas phase, atoms numbered as in the SMILES, hydrogens last, ±0.4 kJ/mol)

## CS[C@@H]1CCS[C@@]2(C(C)(C)C)C[C@H](C(N)=O)CCC[C@@H]12

conformer,shape,energy above the lowest (kJ/mol)
1,C1-S2-C3-C4 -73°; S6-C7-C8-C9 -57°; C12-C13-C14-N15 84°; C13-C14-N15-H41 -10°,0.0
2,C1-S2-C3-C4 -68°; S6-C7-C8-C9 63°; C12-C13-C14-N15 83°; C13-C14-N15-H41 -10°,0.0
3,C1-S2-C3-C4 62°; S6-C7-C8-C9 63°; C12-C13-C14-N15 83°; C13-C14-N15-H41 -169°,1.3
4,C1-S2-C3-C4 -71°; S6-C7-C8-C9 -57°; C12-C13-C14-N15 -35°; C13-C14-N15-H41 -172°,13.3

## C=C[C@@H](OC/C=C/C#CC)c1ccc(C)cc1

conformer,shape,energy above the lowest (kJ/mol)
1,C1-C2-C3-O4 -135°; C2-C3-O4-C5 -172°; C3-O4-C5-C6 64°; O4-C5-C6-C7 -121°; C2-C3-C11-C12 106°,0.0
2,C1-C2-C3-O4 -134°; C2-C3-O4-C5 -172°; C3-O4-C5-C6 64°; O4-C5-C6-C7 -122°; C2-C3-C11-C12 104°,0.2
3,C1-C2-C3-O4 0°; C2-C3-O4-C5 -166°; C3-O4-C5-C6 81°; O4-C5-C6-C7 8°; C2-C3-C11-C12 110°,1.9
4,C1-C2-C3-O4 1°; C2-C3-O4-C5 -169°; C3-O4-C5-C6 -175°; O4-C5-C6-C7 4°; C2-C3-C11-C12 -73°,2.1
5,C1-C2-C3-O4 2°; C2-C3-O4-C5 -168°; C3-O4-C5-C6 -174°; O4-C5-C6-C7 4°; C2-C3-C11-C12 104°,2.3

## C=C[C@@H](OC/C=C\C#CC)c1ccc(C)cc1

conformer,shape,energy above the lowest (kJ/mol)
1,C1-C2-C3-O4 -132°; C2-C3-O4-C5 -165°; C3-O4-C5-C6 74°; O4-C5-C6-C7 -116°; C2-C3-C11-C12 97°,0.0
2,C1-C2-C3-O4 1°; C2-C3-O4-C5 -167°; C3-O4-C5-C6 74°; O4-C5-C6-C7 -118°; C2-C3-C11-C12 -73°,0.0
3,C1-C2-C3-O4 -1°; C2-C3-O4-C5 -170°; C3-O4-C5-C6 -169°; O4-C5-C6-C7 114°; C2-C3-C11-C12 -70°,4.0
4,C1-C2-C3-O4 118°; C2-C3-O4-C5 -79°; C3-O4-C5-C6 -77°; O4-C5-C6-C7 119°; C2-C3-C11-C12 55°,4.9
5,C1-C2-C3-O4 0°; C2-C3-O4-C5 -171°; C3-O4-C5-C6 178°; O4-C5-C6-C7 -140°; C2-C3-C11-C12 -67°,7.7